# Conformers of CS[C@H]1CC[C@H](Br)[C@@H]2C[C@@H]3CCNCC[C@H]3C[C@H]21, computed (gas phase, atoms numbered as in the SMILES, hydrogens last, from a machine-learned potential, ±0.4 kJ/mol)

{"conformer": "1", "shape": "C1-S2-C3-C4 70°; S2 on C3 axial; Br7 on C6 axial; C9 on C8 equatorial; C17 on C18 equatorial; C6 on C8 equatorial; C11 on C10 equatorial; C15 on C16 equatorial; C3 on C18 equatorial", "relative_energy_kj_per_mol": 0.0}
{"conformer": "2", "shape": "C1-S2-C3-C4 139°; S2 on C3 axial; Br7 on C6 axial; C9 on C8 equatorial; C17 on C18 equatorial; C6 on C8 equatorial; C11 on C10 equatorial; C15 on C16 equatorial; C3 on C18 equatorial", "relative_energy_kj_per_mol": 0.2}
{"conformer": "3", "shape": "C1-S2-C3-C4 -56°; S2 on C3 axial; Br7 on C6 axial; C9 on C8 equatorial; C17 on C18 equatorial; C6 on C8 equatorial; C11 on C10 equatorial; C15 on C16 equatorial; C3 on C18 equatorial", "relative_energy_kj_per_mol": 19.8}
{"conformer": "4", "shape": "C1-S2-C3-C4 74°", "relative_energy_kj_per_mol": 29.8}
{"conformer": "5", "shape": "C1-S2-C3-C4 167°", "relative_energy_kj_per_mol": 30.6}